Calculated isomers (gas phase, 298.15 K)

**C16H25N3O2S (±0.3 kcal/mol)**

| isomer | enthalpy above the lowest of these (kcal/mol) |
| --- | --- |
| O=S(=O)(N[C@]12CCCCCC[C@H]1CCCN2)c1ccncc1 | 2.0 |
| O=S(=O)(N[C@]12CCCCCC[C@@H]1CCCN2)c1ccncc1 | 0.0 |

**C11H5F6N (±0.8 kcal/mol)**

| isomer | enthalpy above the lowest of these (kcal/mol) |
| --- | --- |
| FC(F)(F)c1ccc2cnc(C(F)(F)F)cc2c1 | 0.4 |
| FC(F)(F)c1ccc2ccc(C(F)(F)F)nc2c1 | 0.0 |